## Isomers (calculated, gas phase, 298.15 K)

### C11H19NO5S (±0.3 kcal/mol)

{"isomer": "O=S(=O)([C@H]1C[C@H]2COCN[C@H]2CO1)[C@H]1CC[C@@H]1O", "delta_h_relative_to_the_lowest_isomer_listed_kcal_per_mol": 2.7}
{"isomer": "O=S(=O)([C@H]1CC[C@H]1O)[C@@H]1C[C@H]2COCN[C@H]2CO1", "delta_h_relative_to_the_lowest_isomer_listed_kcal_per_mol": 0.0}
{"isomer": "O=S(=O)([C@H]1CC[C@@H]1O)[C@@H]1C[C@H]2COCN[C@@H]2CO1", "delta_h_relative_to_the_lowest_isomer_listed_kcal_per_mol": 2.5}
{"isomer": "O=S(=O)([C@H]1CC[C@H]1O)[C@@H]1C[C@@H]2COCN[C@H]2CO1", "delta_h_relative_to_the_lowest_isomer_listed_kcal_per_mol": 2.0}

### C7H17FO2Si (±0.5 kcal/mol)

{"isomer": "C[Si](C)(C)COCOCCF", "delta_h_relative_to_the_lowest_isomer_listed_kcal_per_mol": 17.2}
{"isomer": "COC(CF)(OC)[Si](C)(C)C", "delta_h_relative_to_the_lowest_isomer_listed_kcal_per_mol": 22.2}
{"isomer": "CO[C@](O)(CF)C[Si](C)(C)C", "delta_h_relative_to_the_lowest_isomer_listed_kcal_per_mol": 0.0}

### C12H17ClS (±0.6 kcal/mol)

{"isomer": "CC(C)(C)CSCc1ccc(Cl)cc1", "delta_h_relative_to_the_lowest_isomer_listed_kcal_per_mol": 0.0}
{"isomer": "ClC1(C#C[C@H]2CCCS2)CCCCC1", "delta_h_relative_to_the_lowest_isomer_listed_kcal_per_mol": 33.8}